**Calculated geometry and vibrations (isolated molecules, Å, at the energy minimum)**

CSC(=O)COC(C)=O, C5H8O3S

17
CSC(=O)COC(C)=O C5H8O3S
C -1.734 0.705 2.513
S -1.226 0.043 0.920
C -0.242 1.418 0.408
O -0.117 2.429 1.053
C 0.426 1.264 -0.945
O 0.274 -0.041 -1.485
C 1.209 -0.944 -1.084
C 0.909 -2.295 -1.651
O 2.129 -0.661 -0.367
H -2.353 -0.056 2.980
H -0.860 0.908 3.124
H -2.302 1.619 2.372
H 1.475 1.524 -0.832
H -0.058 1.944 -1.641
H 1.698 -2.985 -1.377
H 0.816 -2.231 -2.733
H -0.044 -2.641 -1.255

Vibrational wavenumbers, cm⁻¹: 35, 57, 64, 91, 114, 121, 203, 256, 312, 371, 479, 502, 552, 605, 617, 682, 746, 849, 983, 986, 1002, 1030, 1072, 1093, 1153, 1260, 1299, 1358, 1378, 1411, 1460, 1469, 1479, 1480, 1487, 1745, 1818, 3066, 3067, 3092, 3142, 3156, 3168, 3169, 3185
Zero-point energy: 338.9 kJ/mol
Entropy at 298.15 K (vibrations below 60 cm^-1 counted as 60): 436.1 J/(mol K)
Rotational constants (GHz): 2.426, 0.904, 0.771

CSC(=O)C[S@](C)=O, C4H8O2S2

16
CSC(=O)C[S@](C)=O C4H8O2S2
C -2.380 -0.052 2.205
S -2.156 -0.634 0.520
C -0.683 0.241 0.126
O -0.128 0.990 0.898
C -0.158 -0.062 -1.255
S 1.357 -1.087 -1.180
C 2.477 0.239 -0.734
O 1.657 -1.448 -2.582
H -2.478 1.029 2.210
H -1.532 -0.346 2.814
H -3.290 -0.514 2.576
H -0.856 -0.661 -1.836
H 0.084 0.858 -1.786
H 2.130 0.712 0.182
H 2.500 0.946 -1.562
H 3.457 -0.211 -0.596

Vibrational wavenumbers, cm⁻¹: 30, 65, 105, 110, 175, 215, 226, 266, 281, 351, 399, 510, 564, 665, 697, 747, 791, 879, 962, 970, 982, 1001, 1064, 1120, 1162, 1245, 1334, 1357, 1452, 1460, 1469, 1472, 1478, 1721, 3044, 3066, 3069, 3142, 3154, 3165, 3168, 3169
Zero-point energy: 312.9 kJ/mol
Entropy at 298.15 K (vibrations below 60 cm^-1 counted as 60): 421.7 J/(mol K)
Rotational constants (GHz): 3.325, 0.745, 0.656

CSC(=O)Cc1ccco1, C7H8O2S

18
CSC(=O)Cc1ccco1 C7H8O2S
C 1.083 2.398 -2.065
S 0.294 0.958 -1.331
C 1.465 0.681 -0.035
O 2.428 1.385 0.143
C 1.191 -0.551 0.818
C -0.225 -0.982 0.858
C -0.921 -1.964 0.231
C -2.282 -1.830 0.657
C -2.302 -0.778 1.509
O -1.059 -0.247 1.647
H 0.477 2.678 -2.923
H 2.092 2.152 -2.380
H 1.114 3.211 -1.347
H 1.565 -0.331 1.817
H 1.799 -1.356 0.405
H -0.515 -2.686 -0.454
H -3.123 -2.434 0.370
H -3.080 -0.305 2.079

Vibrational wavenumbers, cm⁻¹: 36, 56, 69, 120, 125, 210, 262, 314, 380, 495, 545, 594, 610, 673, 746, 752, 783, 826, 880, 891, 903, 961, 982, 989, 1031, 1098, 1111, 1172, 1195, 1244, 1288, 1329, 1356, 1428, 1447, 1469, 1479, 1548, 1645, 1738, 3064, 3065, 3121, 3165, 3166, 3258, 3269, 3293
Zero-point energy: 360.0 kJ/mol
Entropy at 298.15 K (vibrations below 60 cm^-1 counted as 60): 422.5 J/(mol K)
Rotational constants (GHz): 2.389, 0.725, 0.645

CSCC(=O)C#N, C4H5NOS

12
CSCC(=O)C#N C4H5NOS
C -0.363 -1.878 0.019
S 0.982 -0.900 -0.673
C 0.097 0.656 -0.941
C -0.222 1.219 0.410
O -1.298 1.130 0.947
C 0.912 1.853 1.115
N 1.789 2.399 1.636
H -1.168 -1.989 -0.702
H 0.059 -2.855 0.242
H -0.743 -1.436 0.937
H -0.821 0.494 -1.500
H 0.776 1.307 -1.489

Vibrational wavenumbers, cm⁻¹: 52, 95, 132, 162, 215, 262, 292, 433, 595, 653, 723, 743, 789, 898, 986, 1015, 1109, 1230, 1256, 1368, 1453, 1475, 1489, 1755, 2267, 3050, 3077, 3143, 3151, 3154
Zero-point energy: 221.4 kJ/mol
Entropy at 298.15 K (vibrations below 60 cm^-1 counted as 60): 376.3 J/(mol K)
Rotational constants (GHz): 3.536, 1.518, 1.274

CSCC(=O)C(N)=O, C4H7NO2S

15
CSCC(=O)C(N)=O C4H7NO2S
C -1.929 1.297 -0.825
S -1.019 -0.022 -1.646
C 0.663 0.435 -1.148
C 0.753 0.098 0.304
O 0.546 0.891 1.199
C 1.067 -1.372 0.630
N 0.894 -1.662 1.932
O 1.451 -2.141 -0.228
H -1.748 1.288 0.248
H -2.982 1.108 -1.015
H -1.655 2.266 -1.237
H 1.335 -0.185 -1.735
H 0.839 1.494 -1.315
H 0.653 -0.921 2.566
H 1.132 -2.575 2.269

Vibrational wavenumbers, cm⁻¹: 61, 72, 94, 146, 178, 254, 298, 325, 392, 456, 528, 554, 638, 698, 732, 754, 833, 895, 986, 1008, 1090, 1123, 1216, 1255, 1363, 1401, 1447, 1474, 1492, 1604, 1750, 1781, 3047, 3090, 3138, 3150, 3169, 3600, 3743
Zero-point energy: 298.1 kJ/mol
Entropy at 298.15 K (vibrations below 60 cm^-1 counted as 60): 401.9 J/(mol K)
Rotational constants (GHz): 2.886, 1.175, 0.996

CSCC(=O)C1CC1, C6H10OS

18
CSCC(=O)C1CC1 C6H10OS
C 1.787 -2.126 0.480
S 0.677 -2.118 -0.939
C -0.828 -1.529 -0.126
C -0.604 -0.126 0.385
O -0.409 0.080 1.567
C -0.593 0.964 -0.618
C -1.204 2.280 -0.177
C 0.271 2.167 -0.319
H 2.750 -2.475 0.115
H 1.899 -1.129 0.899
H 1.423 -2.807 1.245
H -1.603 -1.547 -0.891
H -1.097 -2.184 0.700
H -0.706 0.673 -1.651
H -1.755 2.835 -0.920
H -1.603 2.291 0.825
H 0.849 2.107 0.590
H 0.746 2.642 -1.163

Vibrational wavenumbers, cm⁻¹: 34, 55, 92, 150, 170, 249, 258, 292, 396, 571, 679, 732, 750, 791, 810, 840, 891, 912, 933, 983, 1013, 1057, 1094, 1111, 1114, 1126, 1216, 1225, 1228, 1242, 1365, 1427, 1455, 1461, 1474, 1488, 1500, 1746, 3049, 3066, 3135, 3141, 3151, 3152, 3154, 3197, 3245, 3258
Zero-point energy: 391.6 kJ/mol
Entropy at 298.15 K (vibrations below 60 cm^-1 counted as 60): 402.2 J/(mol K)
Rotational constants (GHz): 3.270, 1.002, 0.970